## Computed conformers (isolated molecules, atoms numbered as in the SMILES, hydrogens last, ±0.1 kcal/mol)

### C#CC[C@@H](C=C)OC/C=C/[C@H]1CO1

conformer: shape, energy above the lowest (kcal/mol)
- 1: C2-C3-C4-C5 65°; C3-C4-C5-C6 122°; C3-C4-O7-C8 88°; C4-O7-C8-C9 81°; O7-C8-C9-C10 4°, 0.00
- 2: C2-C3-C4-C5 -57°; C3-C4-C5-C6 -119°; C3-C4-O7-C8 170°; C4-O7-C8-C9 -173°; O7-C8-C9-C10 -122°, 0.67
- 3: C2-C3-C4-C5 64°; C3-C4-C5-C6 -118°; C3-C4-O7-C8 170°; C4-O7-C8-C9 -77°; O7-C8-C9-C10 -116°, 0.76
- 4: C2-C3-C4-C5 -62°; C3-C4-C5-C6 108°; C3-C4-O7-C8 158°; C4-O7-C8-C9 -72°; O7-C8-C9-C10 124°, 1.28

### C#CC[C@@H](C=C)OC/C=C\[C@@H]1CO1

- 1: C2-C3-C4-C5 61°; C3-C4-C5-C6 108°; C3-C4-O7-C8 160°; C4-O7-C8-C9 -72°; O7-C8-C9-C10 106°, 0.00
- 2: C2-C3-C4-C5 65°; C3-C4-C5-C6 -118°; C3-C4-O7-C8 170°; C4-O7-C8-C9 -176°; O7-C8-C9-C10 -136°, 0.34
- 3: C2-C3-C4-C5 66°; C3-C4-C5-C6 -119°; C3-C4-O7-C8 174°; C4-O7-C8-C9 -68°; O7-C8-C9-C10 136°, 1.13
- 4: C2-C3-C4-C5 64°; C3-C4-C5-C6 -121°; C3-C4-O7-C8 168°; C4-O7-C8-C9 -179°; O7-C8-C9-C10 159°, 1.29
- 5: C2-C3-C4-C5 61°; C3-C4-C5-C6 111°; C3-C4-O7-C8 159°; C4-O7-C8-C9 -176°; O7-C8-C9-C10 -125°, 1.84

### C#CC[C@@H](C=C)OC/C=C\[C@H]1CO1

- 1: C2-C3-C4-C5 65°; C3-C4-C5-C6 -120°; C3-C4-O7-C8 171°; C4-O7-C8-C9 -70°; O7-C8-C9-C10 120°, 0.00
- 2: C2-C3-C4-C5 174°; C3-C4-C5-C6 -122°; C3-C4-O7-C8 169°; C4-O7-C8-C9 -68°; O7-C8-C9-C10 121°, 0.32
- 3: C2-C3-C4-C5 60°; C3-C4-C5-C6 108°; C3-C4-O7-C8 158°; C4-O7-C8-C9 171°; O7-C8-C9-C10 135°, 2.12
- 4: C2-C3-C4-C5 174°; C3-C4-C5-C6 106°; C3-C4-O7-C8 158°; C4-O7-C8-C9 -178°; O7-C8-C9-C10 14°, 2.46
- 5: C2-C3-C4-C5 175°; C3-C4-C5-C6 -121°; C3-C4-O7-C8 165°; C4-O7-C8-C9 -174°; O7-C8-C9-C10 59°, 3.45

### N[C@@H](C(=O)NCC=O)c1ccco1

- 1: H14-N1-C2-C3 30°; N1-C2-C3-O4 -24°; C2-C3-N5-C6 178°; C3-N5-C6-C7 179°; N5-C6-C7-O8 0°; hydrogen bond N1-H···O4 2.15 Å, 0.00
- 2: H14-N1-C2-C3 77°; N1-C2-C3-O4 5°; C2-C3-N5-C6 -175°; C3-N5-C6-C7 167°; N5-C6-C7-O8 -2°, 1.00

### NS(=O)(=O)C(=O)[C@@H]1CC[C@@H](F)[C@@H](NC(=O)c2ncno2)C1

- 1: H22-N1-S2-O3 -177°; N1-S2-C5-O6 11°; S2-C5-C7-C8 87°; C10-C12-N13-C14 -166°; C12-N13-C14-O15 -9°; C5 on C7 equatorial; F11 on C10 equatorial; N13 on C12 axial, 0.00
- 2: H22-N1-S2-O3 -139°; N1-S2-C5-O6 7°; S2-C5-C7-C8 -142°; C10-C12-N13-C14 -85°; C12-N13-C14-O15 -4°; C5 on C7 axial; F11 on C10 axial; N13 on C12 equatorial, 2.18
- 3: H22-N1-S2-O3 44°; N1-S2-C5-O6 50°; S2-C5-C7-C8 -167°; C10-C12-N13-C14 -165°; C12-N13-C14-O15 3°; hydrogen bond N1-H···O15 2.10 Å, 2.27
- 4: H22-N1-S2-O3 177°; N1-S2-C5-O6 -21°; S2-C5-C7-C8 174°; C10-C12-N13-C14 78°; C12-N13-C14-O15 4°; C5 on C7 equatorial; F11 on C10 equatorial; N13 on C12 axial; hydrogen bond N13-H···N17 2.27 Å, 2.99
- 5: H22-N1-S2-O3 -1°; N1-S2-C5-O6 -11°; S2-C5-C7-C8 -95°; C10-C12-N13-C14 -84°; C12-N13-C14-O15 -4°, 3.80

### NS(=O)(=O)C(=O)[C@@H]1CC[C@H](F)[C@H](NC(=O)c2ncno2)C1

- 1: H22-N1-S2-O3 -50°; N1-S2-C5-O6 -12°; S2-C5-C7-C8 39°; C10-C12-N13-C14 151°; C12-N13-C14-O15 -4°; C5 on C7 equatorial; F11 on C10 axial; N13 on C12 equatorial, 0.00
- 2: H22-N1-S2-O3 137°; N1-S2-C5-O6 -7°; S2-C5-C7-C8 -95°; C10-C12-N13-C14 82°; C12-N13-C14-O15 5°; C5 on C7 equatorial; F11 on C10 axial; N13 on C12 equatorial, 0.57
- 3: H22-N1-S2-O3 145°; N1-S2-C5-O6 31°; S2-C5-C7-C8 -62°; C10-C12-N13-C14 84°; C12-N13-C14-O15 5°; C5 on C7 equatorial; F11 on C10 axial; N13 on C12 equatorial, 0.64
- 4: H22-N1-S2-O3 5°; N1-S2-C5-O6 7°; S2-C5-C7-C8 -140°; C10-C12-N13-C14 144°; C12-N13-C14-O15 -4°; C5 on C7 equatorial; F11 on C10 axial; N13 on C12 equatorial, 0.75
- 5: H22-N1-S2-O3 -49°; N1-S2-C5-O6 -11°; S2-C5-C7-C8 38°; C10-C12-N13-C14 96°; C12-N13-C14-O15 5°; C5 on C7 equatorial; F11 on C10 axial; N13 on C12 equatorial, 2.81